Calculated conformers (gas phase, atoms numbered as in the SMILES, hydrogens last, ±0.004 eV)

B(Cc1cccs1)c1ccco1

| conformer | shape | energy above the lowest (eV) |
| --- | --- | --- |
| 1 | C8-B1-C2-C3 91°; B1-C2-C3-C4 82°; C2-B1-C8-C9 -173° | 0.000 |
| 2 | C8-B1-C2-C3 90°; B1-C2-C3-C4 76°; C2-B1-C8-C9 -172° | 0.001 |
| 3 | C8-B1-C2-C3 101°; B1-C2-C3-C4 -68°; C2-B1-C8-C9 8° | 0.035 |
| 4 | C8-B1-C2-C3 -176°; B1-C2-C3-C4 -112°; C2-B1-C8-C9 -179° | 0.039 |
| 5 | C8-B1-C2-C3 179°; B1-C2-C3-C4 111°; C2-B1-C8-C9 0° | 0.090 |

B(Cc1ccncc1)C1CCC1

| conformer | shape | energy above the lowest (eV) |
| --- | --- | --- |
| 1 | C9-B1-C2-C3 3°; B1-C2-C3-C4 82°; C2-B1-C9-C10 -177° | 0.000 |
| 2 | C9-B1-C2-C3 81°; B1-C2-C3-C4 83°; C2-B1-C9-C10 -114° | 0.039 |
| 3 | C9-B1-C2-C3 -100°; B1-C2-C3-C4 91°; C2-B1-C9-C10 170° | 0.042 |
| 4 | C9-B1-C2-C3 92°; B1-C2-C3-C4 75°; C2-B1-C9-C10 4° | 0.043 |
| 5 | C9-B1-C2-C3 -173°; B1-C2-C3-C4 -83°; C2-B1-C9-C10 95° | 0.065 |

B(Cc1ccncc1)Oc1ccccc1

| conformer | shape | energy above the lowest (eV) |
| --- | --- | --- |
| 1 | O9-B1-C2-C3 -99°; B1-C2-C3-C4 78°; C2-B1-O9-C10 173°; B1-O9-C10-C11 -51° | 0.000 |
| 2 | O9-B1-C2-C3 98°; B1-C2-C3-C4 98°; C2-B1-O9-C10 -171°; B1-O9-C10-C11 -132° | 0.000 |
| 3 | O9-B1-C2-C3 6°; B1-C2-C3-C4 98°; C2-B1-O9-C10 177°; B1-O9-C10-C11 134° | 0.005 |
| 4 | O9-B1-C2-C3 44°; B1-C2-C3-C4 -115°; C2-B1-O9-C10 3°; B1-O9-C10-C11 78° | 0.024 |
| 5 | O9-B1-C2-C3 115°; B1-C2-C3-C4 89°; C2-B1-O9-C10 -179°; B1-O9-C10-C11 -178° | 0.061 |

BCC#N

| conformer | shape | energy above the lowest (eV) |
| --- | --- | --- |
| 1 | H5-B1-C2-C3 2° | 0.000 |
| 2 | H5-B1-C2-C3 87° | 0.068 |

BCC(C)C

| conformer | shape | energy above the lowest (eV) |
| --- | --- | --- |
| 1 | H6-B1-C2-C3 167°; B1-C2-C3-C4 -67° | 0.000 |
| 2 | H6-B1-C2-C3 179°; B1-C2-C3-C4 62° | 0.022 |

BCC(F)F

| conformer | shape | energy above the lowest (eV) |
| --- | --- | --- |
| 1 | H6-B1-C2-C3 17°; B1-C2-C3-F4 -179° | 0.000 |
| 2 | H6-B1-C2-C3 1°; B1-C2-C3-F4 -58° | 0.020 |